Calculated bond dissociation enthalpies (gas phase, 298.15 K, some bonds left out, from a machine-learned potential, ±2 kJ/mol):

CC(C)CC(C)(C)S

bond: radicals formed | bond dissociation enthalpy (kJ/mol)
C-H: [CH2]C(C)CC(C)(C)S + hydrogen atom ([H]) | 423
C-H: [CH2]C(C)(S)CC(C)C + hydrogen atom ([H]) | 418
C-H: CC(C)[CH]C(C)(C)S + hydrogen atom ([H]) | 402
C-H: C[C](C)CC(C)(C)S + hydrogen atom ([H]) | 397
S-H: CC(C)CC(C)(C)[S] + hydrogen atom ([H]) | 367
C-C: methyl radical ([CH3]) + C[CH]CC(C)(C)S | 361
C-C: isopropyl radical (C[CH]C) + [CH2]C(C)(C)S | 352
C-C: C[C](S)CC(C)C + methyl radical ([CH3]) | 338
C-C: [CH2]C(C)C + C[C](C)S | 337
C-S: C[C](C)CC(C)C + sulfanyl radical ([SH]) | 296

CC(C)CC(C)(C)[N+](=O)[O-]

C-H: [CH2]C(C)(CC(C)C)[N+](=O)[O-] + hydrogen atom ([H]) | 432
C-H: [CH2]C(C)CC(C)(C)[N+](=O)[O-] + hydrogen atom ([H]) | 427
C-H: CC(C)[CH]C(C)(C)[N+](=O)[O-] + hydrogen atom ([H]) | 415
C-H: C[C](C)CC(C)(C)[N+](=O)[O-] + hydrogen atom ([H]) | 400
C-C: isopropyl radical (C[CH]C) + [CH2]C(C)(C)[N+](=O)[O-] | 369
C-C: methyl radical ([CH3]) + C[CH]CC(C)(C)[N+](=O)[O-] | 364
C-C: [CH2]C(C)C + C[C](C)[N+](=O)[O-] | 347
C-C: C[C](CC(C)C)[N+](=O)[O-] + methyl radical ([CH3]) | 346
C-N: C[C](C)CC(C)C + O=[N+][O-] | 257

CCC(C)(C)CC(C)(C)C

C-H: [CH2]C(C)(C)CC(C)(C)CC + hydrogen atom ([H]) | 423
C-H: [CH2]C(C)(CC)CC(C)(C)C + hydrogen atom ([H]) | 422
C-H: [CH2]CC(C)(C)CC(C)(C)C + hydrogen atom ([H]) | 421
C-H: C[CH]C(C)(C)CC(C)(C)C + hydrogen atom ([H]) | 407
C-H: CCC(C)(C)[CH]C(C)(C)C + hydrogen atom ([H]) | 405
C-C: methyl radical ([CH3]) + [CH2]C(C)(C)CC(C)(C)C | 367
C-C: CCC(C)(C)C[C](C)C + methyl radical ([CH3]) | 342
C-C: CC[C](C)CC(C)(C)C + methyl radical ([CH3]) | 338
C-C: [CH2]C(C)(C)CC + tert-butyl radical (C[C](C)C) | 338
C-C: CC[C](C)C + [CH2]C(C)(C)C | 335
C-C: ethyl radical ([CH2]C) + C[C](C)CC(C)(C)C | 332

CCC(C)(C)CC(C)C

C-H: [CH2]CC(C)(C)CC(C)C + hydrogen atom ([H]) | 422
C-H: [CH2]C(C)(CC)CC(C)C + hydrogen atom ([H]) | 422
C-H: [CH2]C(C)CC(C)(C)CC + hydrogen atom ([H]) | 421
C-H: CCC(C)(C)[CH]C(C)C + hydrogen atom ([H]) | 409
C-H: CCC(C)(C)C[C](C)C + hydrogen atom ([H]) | 396
C-C: methyl radical ([CH3]) + [CH2]C(C)(C)CC(C)C | 368
C-C: C[CH]CC(C)(C)CC + methyl radical ([CH3]) | 357
C-C: [CH2]C(C)(C)CC + isopropyl radical (C[CH]C) | 356
C-C: CC[C](C)CC(C)C + methyl radical ([CH3]) | 351
C-C: CC[C](C)C + [CH2]C(C)C | 348
C-C: ethyl radical ([CH2]C) + C[C](C)CC(C)C | 344

CCC(C)(C)CC(N)=O

N-H: CCC(C)(C)CC([NH])=O + hydrogen atom ([H]) | 468
C-H: [CH2]C(C)(CC)CC(N)=O + hydrogen atom ([H]) | 426
C-H: [CH2]CC(C)(C)CC(N)=O + hydrogen atom ([H]) | 421
C-H: C[CH]C(C)(C)CC(N)=O + hydrogen atom ([H]) | 414
C-N: CCC(C)(C)C[C]=O + amino radical ([NH2]) | 410
C-H: CCC(C)(C)[CH]C(N)=O + hydrogen atom ([H]) | 397
C-C: methyl radical ([CH3]) + [CH2]C(C)(C)CC(N)=O | 376
C-C: [CH2]C(C)(C)CC + N[C]=O | 367
C-C: CC[C](C)CC(N)=O + methyl radical ([CH3]) | 361
C-C: ethyl radical ([CH2]C) + C[C](C)CC(N)=O | 356
C-C: CC[C](C)C + [CH2]C(N)=O | 347

CCC(C)(C)CCN

C-H: [CH2]C(C)(CC)CCN + hydrogen atom ([H]) | 427
C-H: [CH2]CC(C)(C)CCN + hydrogen atom ([H]) | 422
N-H: CCC(C)(C)CC[NH] + hydrogen atom ([H]) | 416
C-H: CCC(C)(C)[CH]CN + hydrogen atom ([H]) | 415
C-H: C[CH]C(C)(C)CCN + hydrogen atom ([H]) | 412
C-H: CCC(C)(C)C[CH]N + hydrogen atom ([H]) | 382
C-C: methyl radical ([CH3]) + [CH2]C(C)(C)CCN | 375
C-C: CC[C](C)CCN + methyl radical ([CH3]) | 360
C-C: CC[C](C)C + [CH2]CN | 357
C-N: [CH2]CC(C)(C)CC + amino radical ([NH2]) | 354
C-C: ethyl radical ([CH2]C) + C[C](C)CCN | 354
C-C: [CH2]C(C)(C)CC + [CH2]N | 342